Enthalpies of homolysis of CC(CO)OS(C)(=O)=O (computed, isolated molecules, 298.15 K, machine-learned potential, ±0.5 kcal/mol)

| bond | radicals formed | enthalpy of homolysis (kcal/mol) |
| --- | --- | --- |
| C-S | CC(CO)O[S](=O)=O + [CH3] | 79.1 |
| O-S | CC([O])CO + C[S](=O)=O | 82.8 |
| C-C | C[CH]OS(C)(=O)=O + [CH2]O | 88.4 |
| C-O | C[CH]CO + CS([O])(=O)=O | 91.7 |
| C-H | CC([CH]O)OS(C)(=O)=O + [H] | 92.7 |
| C-C | [CH3] + CS(=O)(=O)O[CH]CO | 93.5 |
| C-O | [CH2]C(C)OS(C)(=O)=O + [OH] | 97.3 |
| C-H | C[C](CO)OS(C)(=O)=O + [H] | 99.4 |
| C-H | [CH2]C(CO)OS(C)(=O)=O + [H] | 103.6 |
| C-H | [CH2]S(=O)(=O)OC(C)CO + [H] | 105.2 |
| O-H | CC(C[O])OS(C)(=O)=O + [H] | 107.1 |